Bonds broken and formed, calculated (gas phase, 298.15 K, bond dissociation enthalpies in kJ/mol, from a machine-learned potential, ±2 kJ/mol)

CC#CC(C)O[N+](=O)[O-] + [H][H] -> C + CC#CCO[N+](=O)[O-]
Broken: C-C in CC#CC(C)O[N+](=O)[O-] 336.9, H-H in [H][H] 435.4
Formed: C-H in C 438.0, C-H in CC#CCO[N+](=O)[O-] 370.7
ΔH = 772.3 - 808.7 = -36.4 kJ/mol

CC(=O)OCCC(CC=O)Cc1ccccc1 + ClCl -> CC(=O)OCCC(Cc1ccccc1)C(Cl)C=O + Cl
Broken: C-H in CC(=O)OCCC(CC=O)Cc1ccccc1 382.4, Cl-Cl in ClCl 242.0
Formed: C-Cl in CC(=O)OCCC(Cc1ccccc1)C(Cl)C=O 310.6, H-Cl in Cl 431.1
ΔH = 624.4 - 741.7 = -117.3 kJ/mol